Proton affinities (computed, gas phase, 298.15 K, from a machine-learned potential, ±1.9 kJ/mol)

CCC(=O)OCO

ion formed	atom	proton affinity (kJ/mol)
CCC(=[OH+])OCO	O	819
CCC(=O)[OH+]CO	O	748

CCC(=O)OCOC

ion formed	atom	proton affinity (kJ/mol)
CCC(=[OH+])OCOC	O	848
CCC(=O)OC[OH+]C	O	824

CCC(=O)OCS

ion formed	atom	proton affinity (kJ/mol)
CCC(=[OH+])OCS	O	819
CCC(=O)OC[SH2+]	S	780
CCC(=O)[OH+]CS	O	748

CCC(=O)OCSC

ion formed	atom	proton affinity (kJ/mol)
CCC(=[OH+])OCSC	O	843
CCC(=O)OC[SH+]C	S	832
CCC(=O)[OH+]CSC	O	768

CCC(=O)OC[N+](=O)[O-]

ion formed	atom	proton affinity (kJ/mol)
CCC(=[OH+])OC[N+](=O)[O-]	O	775

CCCC(=O)OCCO

ion formed	atom	proton affinity (kJ/mol)
CCCC(=[OH+])OCCO	O	875
CCCC(=O)[OH+]CCO	O	782

CCCC(=O)OCCl

ion formed	atom	proton affinity (kJ/mol)
CCCC(=[OH+])OCCl	O	807

CCCC(=O)OCN

ion formed	atom	proton affinity (kJ/mol)
CCCC(=O)OC[NH3+]	N	894
CCCC(=[OH+])OCN	O	867

CCCC(=O)OCO

ion formed	atom	proton affinity (kJ/mol)
CCCC(=[OH+])OCO	O	826
CCCC(=O)[OH+]CO	O	752

CCCC(=O)OCS

ion formed	atom	proton affinity (kJ/mol)
CCCC(=[OH+])OCS	O	826
CCCC(=O)OC[SH2+]	S	781
CCCC(=O)[OH+]CS	O	753

CCCC(=O)OCSC

ion formed	atom	proton affinity (kJ/mol)
CCCC(=[OH+])OCSC	O	843
CCCC(=O)OC[SH+]C	S	817
CCCC(=O)[OH+]CSC	O	771

CCCOC(=O)CBr

ion formed	atom	proton affinity (kJ/mol)
CCCOC(=[OH+])CBr	O	830
CCC[OH+]C(=O)CBr	O	754